Reaction enthalpies from bond strengths (computed, isolated molecules, 298.15 K, bond dissociation enthalpies in kcal/mol, ±0.5 kcal/mol):

C=COCOC(F)(F)F + water, O → OC(F)(F)F + C=COCO: ΔH 0.2 kcal/mol
  broken: C-O in C=COCOC(F)(F)F 101.4, O-H in water, O 118.6
  formed: C-O in OC(F)(F)F 114.6, O-H in C=COCO 105.2

C=COC[SiH3] + hydrogen, [H][H] → C[SiH3] + vinyl alcohol, C=CO: ΔH -23.9 kcal/mol
  broken: C-O in C=COC[SiH3] 59.0, H-H in hydrogen, [H][H] 104.1
  formed: C-H in C[SiH3] 101.5, O-H in vinyl alcohol, C=CO 85.5